Computed geometry (isolated molecules, Å, at the energy minimum)

CC(C)NC(=O)NBr, C4H9BrN2O:

17
CC(C)NC(=O)NBr C4H9BrN2O
C 0.055 1.530 -1.336
C -0.293 0.787 -0.059
C -1.780 0.485 0.043
N 0.498 -0.436 -0.006
C 0.731 -1.059 1.164
O 0.400 -0.639 2.257
N 1.337 -2.334 1.097
Br 2.538 -2.692 -0.294
H -0.201 0.929 -2.211
H 1.118 1.764 -1.376
H -0.508 2.459 -1.397
H 0.006 1.380 0.806
H -1.991 -0.066 0.957
H -2.106 -0.110 -0.812
H -2.355 1.411 0.056
H 0.744 -0.897 -0.864
H 1.808 -2.513 1.975

Rotational constants (GHz): 2.522, 0.666, 0.564

CC(C)NC(=O)Nc1ccc(N)cc1, C10H15N3O:

29
CC(C)NC(=O)Nc1ccc(N)cc1 C10H15N3O
C 2.973 -1.357 1.039
C 1.925 -2.147 0.274
C 2.367 -2.436 -1.153
N 0.671 -1.407 0.313
C -0.500 -2.033 0.003
O -0.593 -3.240 -0.153
N -1.613 -1.218 -0.090
C -1.626 0.196 -0.061
C -2.036 0.926 -1.175
C -2.088 2.313 -1.135
C -1.703 3.006 0.014
N -1.683 4.402 0.031
C -1.279 2.274 1.124
C -1.260 0.886 1.093
H 3.920 -1.892 1.044
H 2.662 -1.186 2.068
H 3.142 -0.388 0.564
H 1.734 -3.092 0.780
H 1.597 -2.996 -1.678
H 2.556 -1.503 -1.688
H 3.286 -3.023 -1.157
H 0.716 -0.409 0.189
H -2.399 -1.695 -0.496
H -2.316 0.402 -2.079
H -2.412 2.864 -2.008
H -2.331 4.831 -0.609
H -1.763 4.804 0.950
H -0.981 2.794 2.025
H -0.964 0.327 1.970

Rotational constants (GHz): 1.264, 0.350, 0.311

CC(C)NC(=O)Nc1ccccc1, C10H14N2O:

27
CC(C)NC(=O)Nc1ccccc1 C10H14N2O
C 1.295 -2.730 -1.143
C 1.168 -1.380 -1.827
C 2.519 -0.698 -1.991
N 0.238 -0.561 -1.060
C -0.319 0.544 -1.627
O -0.208 0.820 -2.809
N -1.063 1.362 -0.789
C -1.225 1.270 0.605
C -1.638 0.083 1.213
C -1.806 0.028 2.592
C -1.601 1.158 3.375
C -1.220 2.349 2.767
C -1.022 2.404 1.394
H 1.960 -3.379 -1.709
H 0.325 -3.216 -1.053
H 1.719 -2.614 -0.143
H 0.718 -1.506 -2.810
H 2.990 -0.551 -1.017
H 3.183 -1.309 -2.602
H 2.395 0.268 -2.474
H 0.317 -0.588 -0.057
H -1.247 2.253 -1.217
H -1.847 -0.784 0.601
H -2.123 -0.898 3.050
H -1.744 1.113 4.445
H -1.062 3.237 3.363
H -0.703 3.325 0.923

Rotational constants (GHz): 1.457, 0.444, 0.384

CCNC(=O)NC1CCC1, C7H14N2O:

24
CCNC(=O)NC1CCC1 C7H14N2O
C -1.059 0.027 -3.767
C -1.941 0.409 -2.589
N -1.189 0.877 -1.436
C -0.538 -0.054 -0.658
O -0.727 -1.253 -0.759
N 0.347 0.492 0.249
C 0.900 -0.352 1.276
C 0.135 -0.610 2.594
C 1.504 -0.579 3.310
C 2.060 0.218 2.107
H -0.376 -0.769 -3.478
H -1.666 -0.324 -4.601
H -0.476 0.882 -4.110
H -2.639 1.197 -2.867
H -2.520 -0.450 -2.260
H -0.710 1.755 -1.551
H 0.160 1.443 0.523
H 1.172 -1.297 0.814
H -0.463 0.262 2.861
H -0.476 -1.506 2.659
H 1.555 -0.114 4.290
H 1.946 -1.573 3.361
H 1.925 1.289 2.265
H 3.076 0.030 1.769

Rotational constants (GHz): 4.309, 0.551, 0.539

CCNC(=O)NCC#N, C5H9N3O:

18
CCNC(=O)NCC#N C5H9N3O
C 0.697 1.409 -2.372
C 1.607 0.761 -1.342
N 0.953 -0.288 -0.575
C 0.089 0.064 0.423
O -0.053 1.202 0.831
N -0.632 -0.997 0.953
C -1.374 -0.701 2.163
C -2.169 -1.869 2.550
N -2.770 -2.805 2.864
H 1.236 2.180 -2.922
H -0.156 1.870 -1.878
H 0.332 0.674 -3.088
H 1.956 1.504 -0.629
H 2.481 0.319 -1.818
H 0.749 -1.144 -1.062
H -0.181 -1.897 0.933
H -0.730 -0.422 2.999
H -2.035 0.140 1.972

Rotational constants (GHz): 5.480, 0.646, 0.620

CCNC(=O)NCCO, C5H12N2O2:

21
CCNC(=O)NCCO C5H12N2O2
C -2.864 1.199 0.869
C -1.975 0.190 1.577
N -0.556 0.419 1.358
C 0.004 0.042 0.166
O -0.613 -0.613 -0.670
N 1.297 0.440 -0.015
C 2.041 0.100 -1.219
C 2.386 -1.375 -1.383
O 1.336 -2.140 -1.923
H -2.693 1.158 -0.204
H -2.660 2.212 1.218
H -3.914 0.981 1.060
H -2.144 0.210 2.653
H -2.193 -0.814 1.224
H -0.155 1.225 1.804
H 1.825 0.675 0.805
H 2.960 0.685 -1.187
H 1.468 0.427 -2.086
H 3.226 -1.461 -2.074
H 2.712 -1.771 -0.413
H 0.510 -1.787 -1.560

Rotational constants (GHz): 3.791, 0.800, 0.726